# Reaction enthalpies from bond strengths (computed, gas phase, 298.15 K, bond dissociation enthalpies in kJ/mol, ±3 kJ/mol)

C=C(C)CC(OC)(OC)OC(C)=O + CCl (chloromethane) -> COC(C)=O (methyl acetate) + C=C(C)CC(Cl)(OC)OC; broken O-C in C=C(C)CC(OC)(OC)OC(C)=O 378, C-Cl in CCl (chloromethane) 350; formed O-C in COC(C)=O (methyl acetate) 365, C-Cl in C=C(C)CC(Cl)(OC)OC 355; ΔH 728 - 720 = 8 kJ/mol

C=C(C)CC(OC)(OC)c1ccc(N)cc1 + Cl (hydrogen chloride) -> CCl (chloromethane) + C=CCC(OC)(OC)c1ccc(N)cc1; broken C-C in C=C(C)CC(OC)(OC)c1ccc(N)cc1 413, Cl-H in Cl (hydrogen chloride) 431; formed C-Cl in CCl (chloromethane) 350, C-H in C=CCC(OC)(OC)c1ccc(N)cc1 453; ΔH 844 - 803 = 41 kJ/mol

C=C(C)CC(OC)(OC)c1ccccc1 + [H][H] (hydrogen) -> C=C(C)C (isobutene) + COC(OC)c1ccccc1; broken C-C in C=C(C)CC(OC)(OC)c1ccccc1 276, H-H in [H][H] (hydrogen) 435; formed C-H in C=C(C)C (isobutene) 372, C-H in COC(OC)c1ccccc1 367; ΔH 711 - 739 = -28 kJ/mol

C=CC(C)(OC)OC + OO (hydrogen peroxide) -> COC(C)(O)OC + C=CO (vinyl alcohol); broken C-C in C=CC(C)(OC)OC 407, O-O in OO (hydrogen peroxide) 210; formed C-O in COC(C)(O)OC 432, C-O in C=CO (vinyl alcohol) 459; ΔH 617 - 891 = -274 kJ/mol